## Bond strengths, computed (gas phase, 298.15 K, some bonds left out, ±0.02 eV)

### CC(C)(C)C(N)C(=O)OCF

| bond | radicals formed | bond dissociation enthalpy (eV) |
| --- | --- | --- |
| C-F | [CH2]OC(=O)C(N)C(C)(C)C + fluorine atom ([F]) | 4.982 |
| C-H | [CH2]C(C)(C)C(N)C(=O)OCF + hydrogen atom ([H]) | 4.434 |
| C-H | CC(C)(C)C(N)C(=O)O[CH]F + hydrogen atom ([H]) | 4.410 |
| N-H | CC(C)(C)C([NH])C(=O)OCF + hydrogen atom ([H]) | 4.383 |
| C-O | CC(C)(C)C(N)[C]=O + [O]CF | 4.061 |
| C-C | CC(C)(C)[CH]N + O=[C]OCF | 3.754 |
| C-C | methyl radical ([CH3]) + C[C](C)C(N)C(=O)OCF | 3.748 |
| C-N | CC(C)(C)[CH]C(=O)OCF + amino radical ([NH2]) | 3.480 |
| C-H | CC(C)(C)[C](N)C(=O)OCF + hydrogen atom ([H]) | 3.464 |
| C-C | tert-butyl radical (C[C](C)C) + N[CH]C(=O)OCF | 2.871 |

### CC(C)(C)C(N)C(=O)OCS

| bond | radicals formed | bond dissociation enthalpy (eV) |
| --- | --- | --- |
| C-H | [CH2]C(C)(C)C(N)C(=O)OCS + hydrogen atom ([H]) | 4.419 |
| N-H | CC(C)(C)C([NH])C(=O)OCS + hydrogen atom ([H]) | 4.392 |
| C-O | CC(C)(C)C(N)[C]=O + [O]CS | 4.271 |
| C-H | CC(C)(C)C(N)C(=O)O[CH]S + hydrogen atom ([H]) | 4.206 |
| S-H | CC(C)(C)C(N)C(=O)OC[S] + hydrogen atom ([H]) | 3.806 |
| C-C | methyl radical ([CH3]) + C[C](C)C(N)C(=O)OCS | 3.797 |
| C-C | CC(C)(C)[CH]N + O=[C]OCS | 3.780 |
| C-H | CC(C)(C)[C](N)C(=O)OCS + hydrogen atom ([H]) | 3.585 |
| C-N | CC(C)(C)[CH]C(=O)OCS + amino radical ([NH2]) | 3.485 |
| C-S | [CH2]OC(=O)C(N)C(C)(C)C + sulfanyl radical ([SH]) | 3.231 |
| C-C | tert-butyl radical (C[C](C)C) + N[CH]C(=O)OCS | 2.892 |

### CC(C)(C)C(N)C(=O)OCS(C)(=O)=O

| bond | radicals formed | bond dissociation enthalpy (eV) |
| --- | --- | --- |
| C-H | [CH2]S(=O)(=O)COC(=O)C(N)C(C)(C)C + hydrogen atom ([H]) | 4.500 |
| C-H | [CH2]C(C)(C)C(N)C(=O)OCS(C)(=O)=O + hydrogen atom ([H]) | 4.421 |
| N-H | CC(C)(C)C([NH])C(=O)OCS(C)(=O)=O + hydrogen atom ([H]) | 4.359 |
| C-H | CC(C)(C)C(N)C(=O)O[CH]S(C)(=O)=O + hydrogen atom ([H]) | 4.315 |
| C-O | CC(C)(C)C(N)[C]=O + CS(=O)(=O)C[O] | 4.279 |
| C-C | CC(C)(C)[CH]N + CS(=O)(=O)CO[C]=O | 3.807 |
| C-C | methyl radical ([CH3]) + C[C](C)C(N)C(=O)OCS(C)(=O)=O | 3.698 |
| C-N | CC(C)(C)[CH]C(=O)OCS(C)(=O)=O + amino radical ([NH2]) | 3.477 |
| C-H | CC(C)(C)[C](N)C(=O)OCS(C)(=O)=O + hydrogen atom ([H]) | 3.406 |
| C-S | CC(C)(C)C(N)C(=O)OC[S](=O)=O + methyl radical ([CH3]) | 3.118 |
| C-S | [CH2]OC(=O)C(N)C(C)(C)C + C[S](=O)=O | 2.897 |
| C-C | tert-butyl radical (C[C](C)C) + CS(=O)(=O)COC(=O)[CH]N | 2.850 |